# Tautomeric equilibria, computed (gas phase, 298.15 K, ±0.4 to 0.9 kcal/mol)

tautomer A	tautomer B	ΔH (A to B) (kcal/mol)	ΔG (A to B) (kcal/mol)	B at equilibrium (%)
CCOc1cc(C(=O)C2CCC3NCCC3C2)cnn1	CCOc1cc(C(O)=C2CCC3NCCC3C2)cnn1	9.4	9.4	<1
CN(CC#N)C(=O)CC(F)(F)F	CN(CC#N)C(O)=CC(F)(F)F	18.0	18.8	<1
O=CCNC(=O)OCC1CC1	O=CCN=C(O)OCC1CC1	19.9	20.1	<1
O=CCNC(=O)OCC1CC1	O=C(NC=CO)OCC1CC1	4.4	5.3	<1
O=CCNC(=O)OCC1CC1	OC=CN=C(O)OCC1CC1	21.1	21.6	<1
CC(C)C1CCCC(C=O)N1	CC(C)C1CCCC(=CO)N1	5.2	4.7	<1
COC(=S)C[N+](=O)[O-]	COC(S)=C=[N+]([O-])O	48.2	47.2	<1
COC(=S)C[N+](=O)[O-]	COC(S)=C[N+](=O)[O-]	9.4	10.0	<1
COC(=S)C[N+](=O)[O-]	COC(=S)C=[N+]([O-])O	8.9	9.1	<1
CC(C)c1cc(F)n[nH]1	CC(C)c1cc(F)[nH]n1	3.1	3.0	<1